Calculated molecules in contact (gas phase, best geometry found, against the relaxed molecules far apart, from a machine-learned potential, ±0.4 kJ/mol)

pair,binding energy (kJ/mol)
c1cc[nH+]cc1 with N#N,18.4
c1ccsc1 with NC=O,18.7
CC1=NOCC1 with CCl,21.5
ClC/N=C/Br with CC(=O)O,34.3